Relaxed molecules: calculated positions (Å); atoms in the order of the SMILES, hydrogens last

Positions:
C1 1.304 -2.781 -1.116
C2 0.102 -2.350 -0.286
C3 0.296 -1.007 0.398
C4 -0.901 -0.551 1.227
C5 -0.604 0.920 1.513
C6 0.125 1.434 0.237
C7 -0.799 2.349 -0.540
N8 -0.518 3.677 -0.449
O9 -1.758 1.936 -1.165
C10 0.480 0.167 -0.567
H11 1.502 -2.072 -1.919
H12 2.200 -2.844 -0.497
H13 1.143 -3.759 -1.570
H14 -0.110 -3.109 0.470
H15 -0.784 -2.288 -0.924
H16 1.171 -1.068 1.056
H17 -1.805 -0.635 0.620
H18 -1.043 -1.137 2.136
H19 0.067 1.005 2.369
H20 -1.499 1.499 1.735
H21 1.024 1.982 0.519
H22 -1.123 4.328 -0.914
H23 0.283 4.014 0.046
H24 1.480 0.225 -0.995
H25 -0.237 0.065 -1.385

Bonds of each atom but hydrogen, with their lengths:
C1: C2 1.523, H11 1.089, H12 1.091, H13 1.090
C2: C1 1.523, C3 1.520, H14 1.092, H15 1.094
C3: C2 1.520, C4 1.526, C10 1.531, H16 1.096
C4: C3 1.526, C5 1.528, H17 1.092, H18 1.091
C5: C4 1.528, C6 1.557, H19 1.091, H20 1.089
C6: C5 1.557, C7 1.515, C10 1.542, H21 1.090
C7: C6 1.515, N8 1.360, O9 1.217
N8: C7 1.360, H22 1.003, H23 1.000
O9: C7 1.217
C10: C3 1.531, C6 1.542, H24 1.089, H25 1.093

Double bond: C7=O9

SMILES: CC[C@@H]1CC[C@H](C(N)=O)C1

Positions:
N1 -5.787 1.125 1.283
C2 -4.734 0.793 0.934
C3 -3.429 0.382 0.502
C4 -2.814 1.034 -0.568
C5 -1.554 0.632 -0.984
C6 -0.895 -0.418 -0.346
C7 0.482 -0.831 -0.783
C8 1.593 0.019 -0.164
O9 1.423 1.350 -0.574
C10 1.532 -0.077 1.320
N11 1.545 -0.185 2.472
C12 2.977 -0.475 -0.599
N13 3.967 0.488 -0.134
C14 -1.519 -1.061 0.723
C15 -2.779 -0.667 1.150
H16 -3.324 1.847 -1.063
H17 -1.070 1.145 -1.803
H18 0.583 -0.728 -1.863
H19 0.661 -1.874 -0.520
H20 2.290 1.763 -0.442
H21 2.984 -0.482 -1.688
H22 3.133 -1.496 -0.241
H23 4.193 0.335 0.840
H24 4.823 0.420 -0.663
H25 -1.015 -1.872 1.231
H26 -3.259 -1.165 1.980

Bonds of each atom but hydrogen, with their lengths:
N1: C2 1.158
C2: N1 1.158, C3 1.435
C3: C2 1.435, C4 1.396, C15 1.394
C4: C3 1.396, C5 1.386, H16 1.080
C5: C4 1.386, C6 1.394, H17 1.081
C6: C5 1.394, C7 1.503, C14 1.395
C7: C6 1.503, C8 1.530, H18 1.090, H19 1.090
C8: C7 1.530, O9 1.403, C10 1.488, C12 1.533
O9: C8 1.403, H20 0.969
C10: C8 1.488, N11 1.157
N11: C10 1.157
C12: C8 1.533, N13 1.457, H21 1.089, H22 1.093
N13: C12 1.457, H23 1.012, H24 1.009
C14: C6 1.395, C15 1.388, H25 1.082
C15: C3 1.394, C14 1.388, H26 1.080

Triple bonds: N1#C2, C10#N11
Aromatic bonds: C3:C4, C3:C15, C4:C5, C5:C6, C6:C14, C14:C15

SMILES: N#Cc1ccc(C[C@@](O)(C#N)CN)cc1